Computed conformers (gas phase, atoms numbered as in the SMILES, hydrogens last, ±0.1 kcal/mol):

**CP(C)c1cncc(N(O)/C=N\OB(O)O)c1**

conformer: shape, ΔE (kcal/mol)
1: C1-P2-C4-C5 -20°; C7-C8-N9-O10 -175°; C8-N9-O10-H26 160°; C8-N9-C11-N12 -177°; C11-N12-O13-B14 180°; hydrogen bond O10-H···O13 1.82 Å; hydrogen bond O15-H···N12 2.14 Å, 0.00
2: C1-P2-C4-C5 136°; C7-C8-N9-O10 58°; C8-N9-O10-H26 -117°; C8-N9-C11-N12 56°; C11-N12-O13-B14 -173°; hydrogen bond O16-H···N12 2.17 Å, 2.09
3: C1-P2-C4-C5 -87°; C7-C8-N9-O10 57°; C8-N9-O10-H26 -116°; C8-N9-C11-N12 57°; C11-N12-O13-B14 -179°; hydrogen bond O16-H···N12 2.14 Å, 3.01
4: C1-P2-C4-C5 132°; C7-C8-N9-O10 110°; C8-N9-O10-H26 -107°; C8-N9-C11-N12 47°; C11-N12-O13-B14 -176°; hydrogen bond O16-H···N12 2.16 Å, 3.03
5: C1-P2-C4-C5 133°; C7-C8-N9-O10 50°; C8-N9-O10-H26 56°; C8-N9-C11-N12 47°; C11-N12-O13-B14 179°; hydrogen bond O16-H···N12 2.13 Å, 3.05

**CN[C@@]1(NCF)CCN[C@@H](NO)[C@@H]1CO**

1: C1-N2-C3-N4 -59°; N2-C3-N4-C5 -55°; C3-N4-C5-F6 71°; N9-C10-N11-O12 -49°; C10-N11-O12-H30 -122°; N2 on C3 axial; N4 on C3 equatorial; N11 on C10 axial; C14 on C13 axial; hydrogen bond N11-H···N2 2.13 Å, 0.00
2: C1-N2-C3-N4 -64°; N2-C3-N4-C5 88°; C3-N4-C5-F6 105°; N9-C10-N11-O12 60°; C10-N11-O12-H30 102°; N2 on C3 equatorial; N4 on C3 axial; N11 on C10 equatorial; C14 on C13 equatorial, 2.76
3: C1-N2-C3-N4 -172°; N2-C3-N4-C5 -25°; C3-N4-C5-F6 76°; N9-C10-N11-O12 54°; C10-N11-O12-H30 -38°; N2 on C3 equatorial; N4 on C3 axial; N11 on C10 equatorial; C14 on C13 equatorial; hydrogen bond O12-H···N9 2.12 Å; hydrogen bond O15-H···N2 1.89 Å, 3.13
4: C1-N2-C3-N4 177°; N2-C3-N4-C5 82°; C3-N4-C5-F6 -57°; N9-C10-N11-O12 -78°; C10-N11-O12-H30 91°; N2 on C3 equatorial; N4 on C3 axial; N11 on C10 equatorial; C14 on C13 equatorial; hydrogen bond N11-H···O15 2.07 Å, 3.26
5: C1-N2-C3-N4 -73°; N2-C3-N4-C5 -19°; C3-N4-C5-F6 -67°; N9-C10-N11-O12 -78°; C10-N11-O12-H30 89°; N2 on C3 equatorial; N4 on C3 axial; N11 on C10 equatorial; C14 on C13 equatorial; hydrogen bond N11-H···O15 2.03 Å, 6.82

**CN[C@@]1(NCF)CCN[C@@H](NO)[C@H]1CO**

1: C1-N2-C3-N4 -61°; N2-C3-N4-C5 172°; C3-N4-C5-F6 67°; N9-C10-N11-O12 -160°; C10-N11-O12-H30 121°; N2 on C3 axial; N4 on C3 equatorial; N11 on C10 axial; C14 on C13 equatorial; hydrogen bond N4-H···O15 2.21 Å; hydrogen bond N11-H···N2 2.15 Å, 0.00
2: C1-N2-C3-N4 -71°; N2-C3-N4-C5 177°; C3-N4-C5-F6 67°; N9-C10-N11-O12 -61°; C10-N11-O12-H30 50°; N2 on C3 axial; N4 on C3 equatorial; N11 on C10 axial; C14 on C13 equatorial; hydrogen bond O12-H···N9 2.12 Å, 0.73
3: C1-N2-C3-N4 -61°; N2-C3-N4-C5 163°; C3-N4-C5-F6 65°; N9-C10-N11-O12 -56°; C10-N11-O12-H30 -123°; hydrogen bond N2-H···N9 2.08 Å; hydrogen bond N11-H···O15 2.20 Å; hydrogen bond O15-H···N2 1.99 Å, 1.54
4: C1-N2-C3-N4 -83°; N2-C3-N4-C5 45°; C3-N4-C5-F6 64°; N9-C10-N11-O12 -51°; C10-N11-O12-H30 38°; N2 on C3 axial; N4 on C3 equatorial; N11 on C10 axial; C14 on C13 equatorial; hydrogen bond O12-H···N9 2.08 Å; hydrogen bond O15-H···N4 2.05 Å, 1.57
5: C1-N2-C3-N4 -65°; N2-C3-N4-C5 166°; C3-N4-C5-F6 66°; N9-C10-N11-O12 89°; C10-N11-O12-H30 -11°; N2 on C3 axial; N4 on C3 equatorial; N11 on C10 axial; C14 on C13 equatorial; hydrogen bond N2-H···O15 2.11 Å; hydrogen bond O12-H···N2 1.75 Å; hydrogen bond O15-H···O12 1.91 Å, 3.15

**CN[C@@]1(NCF)CCN[C@H](NO)[C@@H]1CO**

1: C1-N2-C3-N4 -60°; N2-C3-N4-C5 -65°; C3-N4-C5-F6 64°; N9-C10-N11-O12 69°; C10-N11-O12-H30 121°; N2 on C3 axial; N4 on C3 equatorial; N11 on C10 equatorial; C14 on C13 axial, 0.00
2: C1-N2-C3-N4 -165°; N2-C3-N4-C5 66°; C3-N4-C5-F6 -92°; N9-C10-N11-O12 154°; C10-N11-O12-H30 87°; N2 on C3 equatorial; N4 on C3 axial; N11 on C10 axial; C14 on C13 equatorial; hydrogen bond O12-H···O15 1.80 Å; hydrogen bond O15-H···N4 2.04 Å, 1.56
3: C1-N2-C3-N4 -168°; N2-C3-N4-C5 -30°; C3-N4-C5-F6 93°; N9-C10-N11-O12 68°; C10-N11-O12-H30 -128°; N2 on C3 equatorial; N4 on C3 axial; N11 on C10 axial; C14 on C13 equatorial; hydrogen bond O15-H···N2 1.92 Å, 2.11
4: C1-N2-C3-N4 -60°; N2-C3-N4-C5 -64°; C3-N4-C5-F6 64°; N9-C10-N11-O12 -58°; C10-N11-O12-H30 121°; N2 on C3 axial; N4 on C3 equatorial; N11 on C10 equatorial; C14 on C13 axial; hydrogen bond O15-H···O12 1.89 Å, 2.98
5: C1-N2-C3-N4 -167°; N2-C3-N4-C5 75°; C3-N4-C5-F6 -62°; N9-C10-N11-O12 45°; C10-N11-O12-H30 119°; hydrogen bond O15-H···N2 1.90 Å, 4.32

**CC(=O)NCN(C=O)CC(C)C**

1: C1-C2-N4-C5 -176°; C2-N4-C5-N6 102°; N4-C5-N6-C7 64°; C5-N6-C7-O8 0°; C5-N6-C9-C10 69°, 0.00
2: C1-C2-N4-C5 175°; C2-N4-C5-N6 -80°; N4-C5-N6-C7 -68°; C5-N6-C7-O8 0°; C5-N6-C9-C10 73°, 0.52
3: C1-C2-N4-C5 -170°; C2-N4-C5-N6 76°; N4-C5-N6-C7 67°; C5-N6-C7-O8 0°; C5-N6-C9-C10 -75°, 0.63
4: C1-C2-N4-C5 176°; C2-N4-C5-N6 127°; N4-C5-N6-C7 64°; C5-N6-C7-O8 -6°; C5-N6-C9-C10 92°, 2.84

**CC(=O)/C=C/[C@@H](C=O)C(N)=O**

1: C1-C2-C4-C5 -2°; C4-C5-C6-C7 84°; C5-C6-C7-O8 179°; C5-C6-C9-N10 179°; C6-C9-N10-H19 19°; hydrogen bond N10-H···O8 2.11 Å, 0.00
2: C1-C2-C4-C5 3°; C4-C5-C6-C7 141°; C5-C6-C7-O8 -6°; C5-C6-C9-N10 8°; C6-C9-N10-H19 10°, 0.34
3: C1-C2-C4-C5 0°; C4-C5-C6-C7 -18°; C5-C6-C7-O8 113°; C5-C6-C9-N10 -110°; C6-C9-N10-H19 -9°; hydrogen bond N10-H···O8 1.96 Å, 0.34